## Conformers (computed, gas phase, atoms numbered as in the SMILES, hydrogens last, from a machine-learned potential, ±0.1 kcal/mol)

### CSc1cocc1C1CC1

conformer: shape | ΔE (kcal/mol)
1: C1-S2-C3-C4 -112°; C6-C7-C8-C9 14° | 0.00
2: C1-S2-C3-C4 -3°; C6-C7-C8-C9 -34° | 0.66
3: C1-S2-C3-C4 -116°; C6-C7-C8-C9 -40° | 0.79

### CN/C(=N/O)Nc1ncoc1S(=O)(=O)c1cnnnc1

1: C1-N2-C3-N4 10°; C3-N4-O5-H25 -178°; N2-C3-N6-C7 6°; C3-N6-C7-N8 12°; O10-C11-S12-O13 171°; hydrogen bond N2-H···N8 2.05 Å; hydrogen bond N6-H···O13 2.20 Å | 0.00
2: C1-N2-C3-N4 -11°; C3-N4-O5-H25 172°; N2-C3-N6-C7 -14°; C3-N6-C7-N8 0°; O10-C11-S12-O13 41°; hydrogen bond N2-H···N8 2.04 Å; hydrogen bond N6-H···O14 2.19 Å | 0.15
3: C1-N2-C3-N4 1°; C3-N4-O5-H25 -174°; N2-C3-N6-C7 -31°; C3-N6-C7-N8 -117°; O10-C11-S12-O13 45°; hydrogen bond N2-H···O14 1.93 Å | 4.62
4: C1-N2-C3-N4 -126°; C3-N4-O5-H25 167°; N2-C3-N6-C7 -148°; C3-N6-C7-N8 -147°; O10-C11-S12-O13 -163° | 5.01

### CN/C(=N\O)Nc1ncoc1S(=O)(=O)c1cnnnc1

1: C1-N2-C3-N4 -172°; C3-N4-O5-H25 179°; N2-C3-N6-C7 -96°; C3-N6-C7-N8 47°; O10-C11-S12-O13 174°; hydrogen bond N6-H···O13 2.13 Å | 0.00
2: C1-N2-C3-N4 164°; C3-N4-O5-H25 -179°; N2-C3-N6-C7 -84°; C3-N6-C7-N8 50°; O10-C11-S12-O13 171°; hydrogen bond N6-H···O13 2.12 Å | 0.14
3: C1-N2-C3-N4 -155°; C3-N4-O5-H25 179°; N2-C3-N6-C7 67°; C3-N6-C7-N8 -20°; O10-C11-S12-O13 173°; hydrogen bond N6-H···O13 2.21 Å | 1.22
4: C1-N2-C3-N4 33°; C3-N4-O5-H25 179°; N2-C3-N6-C7 23°; C3-N6-C7-N8 -12°; O10-C11-S12-O13 175°; hydrogen bond N2-H···N8 1.99 Å; hydrogen bond N6-H···O13 2.17 Å | 2.78

### Cc1c([C@H](O)Cl)cnc(C(F)(F)F)c1Cl

1: C2-C3-C4-O5 -165°; C3-C4-O5-H20 -180°; N8-C9-C10-F11 -120° | 0.00
2: C2-C3-C4-O5 54°; C3-C4-O5-H20 175°; N8-C9-C10-F11 120° | 0.07

### C=C[C@H](C)S/C=C/[Si](C)(C)C

1: C1-C2-C3-C4 -125°; C2-C3-S5-C6 -63°; C3-S5-C6-C7 -166°; C6-C7-Si8-C9 -3° | 0.00
2: C1-C2-C3-C4 7°; C2-C3-S5-C6 63°; C3-S5-C6-C7 160°; C6-C7-Si8-C9 -116° | 0.42
3: C1-C2-C3-C4 -123°; C2-C3-S5-C6 -175°; C3-S5-C6-C7 -159°; C6-C7-Si8-C9 117° | 1.67

### C/C(CF)=N\O

1: C1-C2-C3-F4 -56°; C2-N5-O6-H12 179° | 0.00
2: C1-C2-C3-F4 180°; C2-N5-O6-H12 179° | 2.78

12
C/C(CF)=N\O conformer 1, 0.00 kcal/mol
C 0.558 -1.161 -0.134
C -0.076 0.181 0.034
C -1.545 0.348 -0.170
F -1.888 -0.097 -1.441
N 0.546 1.245 0.370
O 1.904 0.981 0.584
H 0.990 -1.491 0.809
H 1.369 -1.105 -0.857
H -0.174 -1.888 -0.475
H -1.823 1.395 -0.078
H -2.107 -0.257 0.542
H 2.246 1.847 0.816

12
C/C(CF)=N\O conformer 2, 2.78 kcal/mol
C 1.285 -0.103 -0.117
C -0.198 0.018 0.036
C -1.029 -0.211 -1.188
F -2.372 -0.086 -0.952
N -0.796 0.302 1.124
O 0.137 0.483 2.160
H 1.668 -0.878 0.544
H 1.768 0.830 0.166
H 1.551 -0.346 -1.144
H -0.837 -1.214 -1.574
H -0.745 0.511 -1.958
H -0.431 0.695 2.903